# Enthalpies of isomers, calculated (gas phase, 298.15 K, ±3 kJ/mol)

## C13H17FOSi

isomer                                  enthalpy above the lowest of these (kJ/mol)
C[Si](C)(C)/C=C/C(=O)Cc1ccc(F)cc1       0.0
C[Si](C)(C)[C@@H](C=O)/C=C/c1ccc(F)cc1  2.7
C[Si](C)(C)/C=C/[C@@H](C=O)c1ccc(F)cc1  30.5

## C9H7N3O2S

isomer                           enthalpy above the lowest of these (kJ/mol)
CSc1cnc2ncnc(C(=O)O)c2c1         0.0
CS(=O)(=O)c1ccc2nc(C#N)[nH]c2c1  82.8
O=S(=O)(c1ccccc1)c1cnncn1        249.0
C#Cc1ccc(S(N)(=O)=O)c2c[nH]nc12  265.4